Calculated isomers (isolated molecules, 298.15 K, machine-learned potential, ±0.9 kJ/mol)

C2H4FNS:

isomer,enthalpy above the lowest of these (kJ/mol)
NC(=S)CF,0.0
F[N@]1C[C@H]1S,300.2

C11H13NO:

isomer,enthalpy above the lowest of these (kJ/mol)
C=CC[C@H]1O[C@@H]1c1ccc(N)cc1,0.0
C=CC[C@H]1O[C@H]1c1ccc(N)cc1,2.0

C7H8FNO:

isomer,enthalpy above the lowest of these (kJ/mol)
N#C[C@H]1C[C@H](F)CCC1=O,0.0
N#C[C@H]1C[C@@H](F)CCC1=O,6.3

C4H7NO2:

isomer,enthalpy above the lowest of these (kJ/mol)
CC(=N)CC(=O)O,0.0
CC(=N)OC(C)=O,18.0
N=CCCC(=O)O,18.6
COC(=O)C(C)=N,57.1
COC(=O)CC=N,70.9
N=C(CO)CC=O,118.5
C=C[C@H](O)OC=N,129.3
NCC(=C=O)CO,151.9
N=C(O)C[C@H]1CO1,152.4
NCCC(O)=C=O,180.2
N=C(CO)[C@H]1CO1,206.3
COCC(N)=C=O,211.1

C9H18N2O:

isomer,enthalpy above the lowest of these (kJ/mol)
CN(C)[C@H]1CCC(=O)[C@@H](CN)C1,0.0
CN(C)[C@H]1CCC(=O)[C@H](CN)C1,11.2

C6H10N2O4:

isomer,enthalpy above the lowest of these (kJ/mol)
COC/C=N\OC(=O)CC(N)=O,0.0
COC/C=N/OC(=O)CC(N)=O,0.1